Effects of one substituent, computed (isolated molecules, 298.15 K, ±2 kJ/mol)

Bond dissociation enthalpy

substituent      molecule                              product                                       bond dissociation enthalpy (kJ/mol)
dimethylamino    CN(C)CNS(=O)(=O)c1cccc(C#N)c1         CN(C)CNS(=O)(=O)c1cc[c]c(C#N)c1 + [H]         480
hydroxymethyl    N#Cc1cccc(S(=O)(=O)NCCO)c1            N#Cc1[c]ccc(S(=O)(=O)NCCO)c1 + [H]            480
methoxy          COCNS(=O)(=O)c1cccc(C#N)c1            COCNS(=O)(=O)c1cc[c]c(C#N)c1 + [H]            481
aminomethyl      N#Cc1cccc(S(=O)(=O)NCCN)c1            N#Cc1[c]ccc(S(=O)(=O)NCCN)c1 + [H]            481
carbamoyl        N#Cc1cccc(S(=O)(=O)NCC(N)=O)c1        N#Cc1[c]ccc(S(=O)(=O)NCC(N)=O)c1 + [H]        481
ethynyl          C#CCNS(=O)(=O)c1cccc(C#N)c1           C#CCNS(=O)(=O)c1cc[c]c(C#N)c1 + [H]           481
methoxycarbonyl  COC(=O)CNS(=O)(=O)c1cccc(C#N)c1       COC(=O)CNS(=O)(=O)c1cc[c]c(C#N)c1 + [H]       481
H                CNS(=O)(=O)c1cccc(C#N)c1              CNS(=O)(=O)c1cc[c]c(C#N)c1 + [H]              481
tert-butyl       CC(C)(C)CNS(=O)(=O)c1cccc(C#N)c1      CC(C)(C)CNS(=O)(=O)c1cc[c]c(C#N)c1 + [H]      481
isopropyl        CC(C)CNS(=O)(=O)c1cccc(C#N)c1         CC(C)CNS(=O)(=O)c1cc[c]c(C#N)c1 + [H]         481
ethyl            CCCNS(=O)(=O)c1cccc(C#N)c1            CCCNS(=O)(=O)c1cc[c]c(C#N)c1 + [H]            481
cyclopropyl      N#Cc1cccc(S(=O)(=O)NCC2CC2)c1         N#Cc1[c]ccc(S(=O)(=O)NCC2CC2)c1 + [H]         481
carboxy          N#Cc1cccc(S(=O)(=O)NCC(=O)O)c1        N#Cc1[c]ccc(S(=O)(=O)NCC(=O)O)c1 + [H]        481
methyl           CCNS(=O)(=O)c1cccc(C#N)c1             CCNS(=O)(=O)c1cc[c]c(C#N)c1 + [H]             481
acetyl           CC(=O)CNS(=O)(=O)c1cccc(C#N)c1        CC(=O)CNS(=O)(=O)c1cc[c]c(C#N)c1 + [H]        481
acetoxy          CC(=O)OCNS(=O)(=O)c1cccc(C#N)c1       CC(=O)OCNS(=O)(=O)c1cc[c]c(C#N)c1 + [H]       481
mercapto         N#Cc1cccc(S(=O)(=O)NCS)c1             N#Cc1[c]ccc(S(=O)(=O)NCS)c1 + [H]             481
vinyl            C=CCNS(=O)(=O)c1cccc(C#N)c1           C=CCNS(=O)(=O)c1cc[c]c(C#N)c1 + [H]           481
acetamido        CC(=O)NCNS(=O)(=O)c1cccc(C#N)c1       CC(=O)NCNS(=O)(=O)c1cc[c]c(C#N)c1 + [H]       481
formyl           N#Cc1cccc(S(=O)(=O)NCC=O)c1           N#Cc1[c]ccc(S(=O)(=O)NCC=O)c1 + [H]           481
methylthio       CSCNS(=O)(=O)c1cccc(C#N)c1            CSCNS(=O)(=O)c1cc[c]c(C#N)c1 + [H]            481
fluoro           N#Cc1cccc(S(=O)(=O)NCF)c1             N#Cc1[c]ccc(S(=O)(=O)NCF)c1 + [H]             481
amino            N#Cc1cccc(S(=O)(=O)NCN)c1             N#Cc1[c]ccc(S(=O)(=O)NCN)c1 + [H]             481
bromo            N#Cc1cccc(S(=O)(=O)NCBr)c1            N#Cc1[c]ccc(S(=O)(=O)NCBr)c1 + [H]            481
hydroxy          N#Cc1cccc(S(=O)(=O)NCO)c1             N#Cc1[c]ccc(S(=O)(=O)NCO)c1 + [H]             481
chloro           N#Cc1cccc(S(=O)(=O)NCCl)c1            N#Cc1[c]ccc(S(=O)(=O)NCCl)c1 + [H]            481
trifluoromethyl  N#Cc1cccc(S(=O)(=O)NCC(F)(F)F)c1      N#Cc1[c]ccc(S(=O)(=O)NCC(F)(F)F)c1 + [H]      481
methylsulfonyl   CS(=O)(=O)CNS(=O)(=O)c1cccc(C#N)c1    CS(=O)(=O)CNS(=O)(=O)c1cc[c]c(C#N)c1 + [H]    482
cyano            N#CCNS(=O)(=O)c1cccc(C#N)c1           N#CCNS(=O)(=O)c1cc[c]c(C#N)c1 + [H]           482
nitro            N#Cc1cccc(S(=O)(=O)NC[N+](=O)[O-])c1  N#Cc1[c]ccc(S(=O)(=O)NC[N+](=O)[O-])c1 + [H]  482

Proton affinity

substituent                molecule                     product                          proton affinity (kJ/mol)
cyano                      N#CCOC=O                     N#CCOC=[OH+]                     735
trifluoromethyl            O=COCC(F)(F)F                [OH+]=COCC(F)(F)F                745
trifluoromethoxy           O=COCOC(F)(F)F               [OH+]=COCOC(F)(F)F               759
difluoromethyl             O=COCC(F)F                   [OH+]=COCC(F)F                   766
bromo                      O=COCBr                      [OH+]=COCBr                      766
cyanomethyl                N#CCCOC=O                    N#CCCOC=[OH+]                    775
4-nitrophenyl              O=COCc1ccc([N+](=O)[O-])cc1  O=[N+]([O-])c1ccc(COC=[OH+])cc1  777
4-cyanophenyl              N#Cc1ccc(COC=O)cc1           N#Cc1ccc(COC=[OH+])cc1           779
mercapto                   O=COCS                       [OH+]=COCS                       779
ethynyl                    C#CCOC=O                     C#CCOC=[OH+]                     788
fluoromethyl               O=COCCF                      [OH+]=COCCF                      792
silyl                      O=COC[SiH3]                  [OH+]=COC[SiH3]                  792
formyl                     O=CCOC=O                     O=CCOC=[OH+]                     793
chloromethyl               O=COCCCl                     [OH+]=COCCCl                     793
4-(trifluoromethyl)phenyl  O=COCc1ccc(C(F)(F)F)cc1      [OH+]=COCc1ccc(C(F)(F)F)cc1      795
methylsulfonyl             CS(=O)(=O)COC=O              CS(=O)(=O)COC=[OH+]              795
methyl                     CCOC=O                       CCOC=[OH+]                       796
methoxycarbonyl            COC(=O)COC=O                 COC(=O)COC=[OH+]                 800
carboxy                    O=COCC(=O)O                  O=C(O)COC=[OH+]                  800
vinyl                      C=CCOC=O                     C=CCOC=[OH+]                     801
ethyl                      CCCOC=O                      CCCOC=[OH+]                      802
isopropyl                  CC(C)COC=O                   CC(C)COC=[OH+]                   804
isopropenyl                C=C(C)COC=O                  C=C(C)COC=[OH+]                  806
4-chlorophenyl             O=COCc1ccc(Cl)cc1            [OH+]=COCc1ccc(Cl)cc1            808
cyclopropyl                O=COCC1CC1                   [OH+]=COCC1CC1                   808
methoxy                    COCOC=O                      COCOC=[OH+]                      808
methylthio                 CSCOC=O                      CSCOC=[OH+]                      808
tert-butyl                 CC(C)(C)COC=O                CC(C)(C)COC=[OH+]                808
cyclobutyl                 O=COCC1CCC1                  [OH+]=COCC1CCC1                  809
propynyl                   CC#CCOC=O                    CC#CCOC=[OH+]                    809
phenoxy                    O=COCOc1ccccc1               [OH+]=COCOc1ccccc1               810
2-thienyl                  O=COCc1cccs1                 [OH+]=COCc1cccs1                 816
trimethylsilyl             C[Si](C)(C)COC=O             C[Si](C)(C)COC=[OH+]             817
2-furyl                    O=COCc1ccco1                 [OH+]=COCc1ccco1                 820
benzyl                     O=COCCc1ccccc1               [OH+]=COCCc1ccccc1               827
2-oxopropyl                CC(=O)CCOC=O                 CC(=O)CCOC=[OH+]                 830
4-methoxyphenyl            COc1ccc(COC=O)cc1            COc1ccc(COC=[OH+])cc1            831
oxiranyl                   O=COCC1CO1                   [OH+]=COCC1CO1                   832
4-aminophenyl              Nc1ccc(COC=O)cc1             Nc1ccc(COC=[OH+])cc1             846
carboxymethyl              O=COCCC(=O)O                 O=C(O)CCOC=[OH+]                 848